# Bond strengths (calculated, isolated molecules, 298.15 K, ±2 kJ/mol)

## CCc1cnc(F)cn1

bond: radicals formed; bond dissociation enthalpy (kJ/mol)
C-F: CCc1cn[c]cn1 + [F]; 523
C-H: CCc1[c]nc(F)cn1 + [H]; 454
C-H: CCc1cnc(F)[c]n1 + [H]; 451
C-H: [CH2]Cc1cnc(F)cn1 + [H]; 428
C-C: [CH2]C + Fc1cn[c]cn1; 425
C-H: C[CH]c1cnc(F)cn1 + [H]; 367
C-C: [CH3] + [CH2]c1cnc(F)cn1; 332

## CCc1cnc(N(C)C)cn1

C-H: CCc1[c]nc(N(C)C)cn1 + [H]; 445
C-H: CCc1cnc(N(C)C)[c]n1 + [H]; 433
C-H: [CH2]Cc1cnc(N(C)C)cn1 + [H]; 426
C-C: [CH2]C + CN(C)c1cn[c]cn1; 420
C-N: CCc1cn[c]cn1 + C[N]C; 401
C-H: [CH2]N(C)c1cnc(CC)cn1 + [H]; 379
C-H: C[CH]c1cnc(N(C)C)cn1 + [H]; 361
C-C: [CH3] + [CH2]c1cnc(N(C)C)cn1; 323
C-N: CCc1cnc([N]C)cn1 + [CH3]; 304

## CCc1cnc(N)cn1

C-H: CCc1[c]nc(N)cn1 + [H]; 449
C-H: CCc1cnc(N)[c]n1 + [H]; 440
C-N: CCc1cn[c]cn1 + [NH2]; 438
C-H: [CH2]Cc1cnc(N)cn1 + [H]; 428
C-C: [CH2]C + Nc1cn[c]cn1; 421
N-H: CCc1cnc([NH])cn1 + [H]; 392
C-H: C[CH]c1cnc(N)cn1 + [H]; 363
C-C: [CH3] + [CH2]c1cnc(N)cn1; 325

## CCc1cnc(NC(C)=O)cn1

C-N: CCc1cn[c]cn1 + CC([NH])=O; 460
C-H: CCc1cnc(NC(C)=O)[c]n1 + [H]; 454
C-H: CCc1[c]nc(NC(C)=O)cn1 + [H]; 450
C-H: [CH2]Cc1cnc(NC(C)=O)cn1 + [H]; 427
C-C: [CH2]C + CC(=O)Nc1cn[c]cn1; 421
N-H: CCc1cnc([N]C(C)=O)cn1 + [H]; 420
C-H: [CH2]C(=O)Nc1cnc(CC)cn1 + [H]; 410
C-C: CCc1cnc(N[C]=O)cn1 + [CH3]; 372
C-H: C[CH]c1cnc(NC(C)=O)cn1 + [H]; 363
C-N: CCc1cnc([NH])cn1 + C[C]=O; 358
C-C: [CH3] + [CH2]c1cnc(NC(C)=O)cn1; 327